Acidities of CC#CCOS(C)(=O)=O (calculated, isolated molecules, 298.15 K, ±0.5 kcal/mol)

ion formed: atom; deprotonation enthalpy (kcal/mol)
[CH2-]S(=O)(=O)OCC#CC: C; 360.7